Distorted molecules: computed positions (Å) and forces (eV/Å, ±0.009); atoms in the order of the SMILES, hydrogens last

## CC/C=N\C(=O)COC(F)(F)F

Energy above the relaxed shape: 1.364 eV

C1: at (-0.572, 2.332, 0.736); force (-0.080, -0.886, -1.664)
C2: at (-1.403, 1.338, -0.145); force (-1.002, 3.762, -0.707)
C3: at (-0.729, 1.017, -1.469); force (-0.857, -2.335, 2.776)
N4: at (-0.480, -0.190, -1.811); force (-0.117, 0.795, -0.781)
C5: at (-0.879, -1.328, -1.095); force (6.228, 2.564, 0.821)
O6: at (-1.871, -1.890, -1.165); force (-5.349, -2.605, -0.590)
C7: at (0.307, -1.934, -0.290); force (0.287, 1.012, -0.366)
O8: at (0.995, -0.894, 0.406); force (-3.340, 1.382, -1.433)
C9: at (2.123, -1.203, 0.957); force (-2.910, -3.303, 0.036)
F10: at (1.964, -2.181, 1.817); force (-0.416, -2.722, 1.474)
F11: at (2.530, -0.274, 1.616); force (2.749, 6.450, 3.443)
F12: at (2.969, -1.577, 0.115); force (3.687, -1.496, -3.410)
H13: at (0.322, 1.809, 1.002); force (0.672, 0.005, 0.443)
H14: at (-1.140, 2.590, 1.614); force (-0.063, 0.323, 0.163)
H15: at (-0.312, 3.189, 0.100); force (-0.085, 0.025, 0.578)
H16: at (-2.342, 1.974, -0.352); force (1.021, -1.209, -0.080)
H17: at (-1.709, 0.543, 0.468); force (-0.244, -1.499, 0.282)
H18: at (-0.391, 1.850, -2.017); force (0.453, 0.714, -1.041)
H19: at (1.034, -2.430, -0.905); force (0.036, -0.250, -0.777)
H20: at (-0.066, -2.636, 0.401); force (-0.669, -0.729, 0.831)

## CC(=O)CC[C@@H](Br)C(C)=O

Energy above the relaxed shape: 0.584 eV

C1: at (-0.948, 0.566, 3.309); force (2.792, 1.271, -1.249)
C2: at (-0.768, -0.022, 1.896); force (-3.500, 0.518, 0.070)
O3: at (-1.803, -0.108, 1.192); force (2.590, -0.095, 0.958)
C4: at (0.601, -0.438, 1.467); force (-2.085, -3.812, -0.104)
C5: at (0.650, -0.986, 0.044); force (0.508, 1.291, -0.255)
C6: at (0.353, 0.105, -0.982); force (0.065, 0.036, 0.505)
Br7: at (1.631, 1.607, -0.850); force (-0.101, -0.184, -0.019)
C8: at (0.457, -0.395, -2.392); force (-1.631, 3.350, -0.493)
C9: at (-0.228, 0.431, -3.479); force (-1.454, -1.727, 1.575)
O10: at (1.056, -1.361, -2.649); force (2.002, -3.529, -0.753)
H11: at (-0.461, -0.048, 4.052); force (0.012, -0.315, 0.255)
H12: at (-0.314, 1.539, 3.298); force (-1.186, -1.334, 0.147)
H13: at (-1.960, 0.770, 3.550); force (-0.799, 0.117, 0.017)
H14: at (1.259, 0.313, 1.643); force (2.059, 2.268, 0.395)
H15: at (0.879, -1.285, 2.157); force (-0.166, 0.785, -0.411)
H16: at (-0.078, -1.765, -0.143); force (-0.093, -0.216, 0.252)
H17: at (1.652, -1.362, -0.164); force (-0.141, -0.175, 0.002)
H18: at (-0.607, 0.572, -0.828); force (-0.237, 0.100, 0.195)
H19: at (-0.042, 1.444, -3.344); force (0.529, 1.825, -0.022)
H20: at (0.014, 0.046, -4.432); force (0.434, -0.192, -0.961)
H21: at (-1.318, 0.307, -3.324); force (0.403, 0.015, -0.106)

## F[C@H]1CC[C@@H](c2cccs2)CC1

Energy above the relaxed shape: 0.500 eV

F1: at (-1.791, -1.044, 2.488); force (0.503, -0.568, 0.000)
C2: at (-1.024, -1.977, 1.738); force (-0.536, 0.842, -0.681)
C3: at (-1.549, -1.876, 0.296); force (-1.852, 0.868, 1.562)
C4: at (-1.276, -0.514, -0.307); force (0.485, 0.177, -1.366)
C5: at (0.249, -0.163, -0.227); force (-1.388, -1.006, -1.533)
C6: at (0.552, 1.092, -0.944); force (-0.580, 1.933, 1.312)
C7: at (1.359, 1.352, -1.991); force (-0.037, 1.178, -0.565)
C8: at (1.437, 2.766, -2.366); force (0.523, -1.463, -0.331)
C9: at (0.676, 3.522, -1.549); force (-0.222, 2.814, 0.008)
S10: at (-0.109, 2.661, -0.326); force (0.066, -1.624, -0.084)
C11: at (0.699, -0.235, 1.186); force (0.477, 1.018, 1.716)
C12: at (0.448, -1.598, 1.830); force (-1.356, 1.030, -0.373)
H13: at (-1.214, -2.968, 2.142); force (-0.067, 0.019, 0.194)
H14: at (-2.669, -2.070, 0.298); force (1.355, 0.074, 0.023)
H15: at (-1.072, -2.630, -0.240); force (0.726, -1.384, -1.189)
H16: at (-1.632, -0.471, -1.389); force (0.502, -0.076, 1.318)
H17: at (-1.817, 0.246, 0.234); force (-0.296, 0.292, 0.199)
H18: at (0.750, -0.944, -0.812); force (0.170, -0.090, 0.102)
H19: at (1.842, 0.565, -2.520); force (0.409, -0.343, -0.325)
H20: at (2.067, 3.109, -3.193); force (-0.452, 0.010, 0.429)
H21: at (0.517, 4.656, -1.548); force (0.409, -1.918, -0.193)
H22: at (1.761, 0.027, 1.250); force (-0.059, -0.183, -0.020)
H23: at (0.193, 0.559, 1.792); force (0.185, -0.594, -0.482)
H24: at (1.005, -2.327, 1.307); force (0.691, -1.011, -0.520)
H25: at (0.737, -1.598, 2.855); force (0.344, 0.006, 0.794)

## C=CCCc1cccc(CO)c1

Energy above the relaxed shape: 0.349 eV

C1: at (2.924, 0.172, -0.143); force (1.031, 1.224, -1.066)
C2: at (2.481, -1.034, 0.134); force (-1.033, 0.327, -1.403)
C3: at (1.729, -1.877, -0.832); force (-0.516, -0.804, 0.619)
C4: at (0.241, -2.129, -0.384); force (0.111, 0.187, -1.603)
C5: at (-0.576, -0.855, -0.446); force (0.615, -0.922, -0.171)
C6: at (-1.110, -0.404, -1.637); force (-0.518, -0.027, -0.950)
C7: at (-1.858, 0.771, -1.712); force (0.643, 0.016, 2.214)
C8: at (-2.041, 1.523, -0.518); force (0.807, -1.607, -1.263)
C9: at (-1.465, 1.050, 0.671); force (-1.644, 2.583, -0.263)
C10: at (-1.676, 1.888, 1.911); force (0.849, -1.149, 1.136)
O11: at (-0.459, 2.010, 2.683); force (-0.444, -0.056, -0.202)
C12: at (-0.746, -0.096, 0.685); force (0.865, -1.242, 1.751)
H13: at (2.918, 0.571, -1.169); force (-0.234, -0.248, 0.480)
H14: at (3.462, 0.789, 0.561); force (-0.124, -0.061, 0.250)
H15: at (2.498, -1.361, 1.115); force (0.231, -0.787, 1.875)
H16: at (1.758, -1.457, -1.829); force (-0.061, 0.131, -0.185)
H17: at (2.208, -2.857, -0.859); force (0.015, -0.103, -0.184)
H18: at (-0.200, -2.885, -1.091); force (0.379, 0.621, 0.744)
H19: at (0.213, -2.525, 0.618); force (0.065, -0.230, 0.322)
H20: at (-0.994, -1.009, -2.538); force (0.076, 0.144, 0.194)
H21: at (-2.241, 1.095, -2.636); force (-0.483, 0.370, -0.872)
H22: at (-2.586, 2.433, -0.575); force (-0.360, 0.625, 0.232)
H23: at (-2.401, 1.422, 2.602); force (0.379, 0.019, -0.305)
H24: at (-2.061, 2.859, 1.700); force (-0.266, 0.772, -0.539)
H25: at (0.245, 2.277, 2.084); force (-0.156, -0.023, 0.002)
H26: at (-0.331, -0.437, 1.658); force (-0.228, 0.239, -0.814)

## N#CC=C=O

Energy above the relaxed shape: 0.891 eV

N1: at (1.526, 1.607, -0.713); force (-2.203, -3.356, 1.792)
C2: at (0.893, 0.704, -0.211); force (5.988, 8.234, -4.755)
C3: at (0.177, -0.200, 0.354); force (-5.241, -7.222, 3.743)
C4: at (-1.103, -0.516, -0.115); force (5.496, 1.491, 2.178)
O5: at (-2.187, -0.670, -0.346); force (-3.184, -0.736, -1.012)
H6: at (0.556, -0.914, 1.216); force (-0.855, 1.590, -1.946)

## C#C[C@@H](O)/C=C\C(=O)OC

Energy above the relaxed shape: 8.387 eV

C1: at (2.096, -3.472, -1.481); force (-4.112, 11.838, 3.040)
C2: at (1.681, -2.104, -1.100); force (8.888, -22.602, -4.713)
C3: at (1.167, -0.987, -0.780); force (-7.127, -3.344, 13.142)
O4: at (1.364, -0.230, -1.621); force (3.912, 12.112, -14.353)
C5: at (-0.247, -1.255, -0.417); force (-8.879, -3.182, -2.010)
C6: at (-1.286, -0.425, 0.031); force (5.417, -2.662, -0.873)
C7: at (-0.730, 0.733, 0.523); force (1.283, 7.408, -0.484)
O8: at (0.327, 1.338, 0.008); force (-4.559, -1.972, 3.378)
O9: at (-1.686, 1.332, 1.388); force (2.263, 1.957, -0.870)
C10: at (-1.390, 2.827, 1.764); force (4.493, -3.424, -2.779)
H11: at (2.605, -4.393, -1.436); force (0.441, -0.414, -0.021)
H12: at (1.462, -0.794, 0.223); force (1.479, 0.980, 1.846)
H13: at (0.934, 0.601, -1.647); force (-0.602, 1.145, 0.814)
H14: at (-0.971, -2.255, -0.899); force (3.123, 2.200, 1.292)
H15: at (-2.263, -0.673, 0.236); force (-1.799, -0.782, 0.162)
H16: at (-0.501, 2.698, 2.412); force (-0.822, 0.680, -0.099)
H17: at (-2.221, 3.211, 2.164); force (-3.041, 0.975, 1.768)
H18: at (-1.083, 3.413, 0.855); force (-0.357, -0.914, 0.757)

## C=C[C@@H](O/C=C\c1ccc(F)cc1)B(O)O

Energy above the relaxed shape: 7.964 eV

C1: at (1.081, -2.860, -3.096); force (-5.110, -0.486, 2.449)
C2: at (0.506, -2.404, -1.941); force (10.797, 3.194, -2.719)
C3: at (1.474, -1.588, -1.011); force (-1.861, 0.055, -0.124)
O4: at (0.819, -0.369, -0.552); force (1.382, -2.928, 3.176)
C5: at (0.231, 0.288, -1.453); force (-6.070, 8.743, 6.729)
C6: at (-0.612, 1.509, -1.023); force (2.616, -4.522, -2.395)
C7: at (-1.138, 1.877, 0.359); force (14.737, -9.392, -5.273)
C8: at (-0.383, 1.588, 1.465); force (3.911, -2.772, -2.448)
C9: at (-0.787, 1.992, 2.635); force (-1.405, 0.926, 7.634)
C10: at (-2.068, 2.617, 2.789); force (2.047, 0.277, -5.333)
F11: at (-2.483, 3.100, 3.927); force (-0.532, 0.131, 0.830)
C12: at (-2.676, 2.992, 1.463); force (-4.391, 2.673, 13.645)
C13: at (-2.106, 2.535, 0.435); force (-15.303, 8.441, -8.127)
B14: at (2.107, -2.319, 0.282); force (-4.540, 3.630, -2.112)
O15: at (2.968, -3.188, -0.023); force (4.339, -4.493, 2.153)
O16: at (1.549, -2.018, 1.444); force (5.046, -4.341, 2.213)
H17: at (0.259, -3.525, -3.489); force (2.064, 0.354, -1.140)
H18: at (1.986, -2.437, -3.413); force (0.927, -0.162, -0.965)
H19: at (-0.259, -2.721, -1.524); force (-7.370, -2.970, 3.254)
H20: at (2.229, -1.189, -1.617); force (1.519, 0.078, -1.147)
H21: at (0.422, 0.130, -2.371); force (1.220, -1.043, -6.644)
H22: at (-0.881, 2.029, -1.966); force (-0.424, 0.021, 1.165)
H23: at (0.597, 1.004, 1.315); force (-1.660, 1.176, 0.407)
H24: at (-0.194, 1.801, 3.642); force (-1.119, 0.326, -2.304)
H25: at (-3.650, 3.542, 1.869); force (1.690, -0.866, -2.567)
H26: at (-2.869, 2.812, -0.545); force (2.660, -0.891, 2.016)
H27: at (3.262, -3.644, 0.834); force (-0.282, 0.624, -1.979)
H28: at (0.875, -1.472, 1.404); force (-4.886, 4.220, -0.394)

## CC#C[C@@H]1C[C@@H]1/C=C\C

Energy above the relaxed shape: 0.479 eV

C1: at (2.953, 0.089, -2.566); force (2.708, 0.166, -0.763)
C2: at (1.641, 0.321, -2.125); force (-4.782, 0.688, 1.240)
C3: at (0.462, 0.511, -1.784); force (4.495, -0.727, -0.958)
C4: at (-0.829, 0.654, -1.276); force (-2.445, 1.533, -0.242)
C5: at (-1.147, 1.449, 0.014); force (4.608, -1.855, 0.495)
C6: at (-1.329, -0.048, -0.071); force (-0.426, -0.220, 0.661)
C7: at (-0.389, -0.965, 0.628); force (0.209, -0.726, 0.287)
C8: at (-0.369, -1.196, 1.953); force (-0.417, 0.194, 0.393)
C9: at (-1.264, -0.499, 2.991); force (-0.310, -1.076, -1.530)
H10: at (3.537, 1.027, -2.670); force (-0.350, -0.382, 0.252)
H11: at (3.026, -0.367, -3.555); force (-0.326, -0.130, 0.052)
H12: at (3.515, -0.559, -1.883); force (-0.163, 0.129, -0.057)
H13: at (-1.592, 0.869, -2.023); force (0.189, -0.315, -0.014)
H14: at (-1.938, 2.089, 0.042); force (-1.985, 1.517, -0.044)
H15: at (-0.182, 1.757, 0.552); force (-1.765, -0.321, -0.693)
H16: at (-2.372, -0.379, -0.117); force (0.434, 0.023, -0.035)
H17: at (0.286, -1.563, -0.013); force (-0.410, 0.462, 0.379)
H18: at (0.303, -1.968, 2.338); force (-0.111, 0.323, -0.145)
H19: at (-0.675, 0.001, 3.721); force (0.434, 0.425, 0.629)
H20: at (-1.906, -1.241, 3.493); force (0.308, 0.267, -0.119)
H21: at (-1.915, 0.211, 2.477); force (0.105, 0.025, 0.214)